**Enthalpies of isomers of C7H10F2N2 (computed, isolated molecules, 298.15 K, ±2 kJ/mol)**

{"isomer": "C[C@H](CC(F)F)c1ncc[nH]1", "delta_h_relative_to_the_lowest_isomer_listed_kj_per_mol": 0.0}
{"isomer": "CN(/C=C/CC#N)CC(F)F", "delta_h_relative_to_the_lowest_isomer_listed_kj_per_mol": 133.5}